# Calculated reaction energies (isolated molecules, 298.15 K, ±0.9 kcal/mol)

reaction: type | heat of reaction (kcal/mol)
- NC(Cl)c1cc(COc2nnno2)c(F)[nH]1 + hydrogen chloride, Cl = NCc1cc(COc2nnno2)c(F)[nH]1 + chlorine, ClCl: reverse of the chlorination of a saturated carbon | 32.7
- NCc1cc(N)ccc1NCc1cccnc1Cl + hydrogen chloride, Cl = NCc1cc(N)ccc1NCc1cccnc1 + chlorine, ClCl: reverse of the chlorination of the aromatic ring | 31.0